# Isomers, calculated (gas phase, 298.15 K)

## C7H6N2O3S (±1 kJ/mol)

isomer: ΔH relative to the lowest isomer listed (kJ/mol)
- O=C1N[C@@H]([N+](=O)[O-])[C@@H]1c1cccs1: 1
- O=C1N[C@@H]([N+](=O)[O-])[C@H]1c1cccs1: 0

## C8H12S (±1.7 kJ/mol)

- C=CS[C@@H](C=C)C(=C)C: 110
- C=C[C@@H]1CCC=C1SC: 39
- CSC1=C[C@@H]2CC[C@H]1C2: 0

## C8H14Si (±0.8 kJ/mol)

- C#CC/C=C\[Si](C)(C)C: 8
- C#CC/C=C/[Si](C)(C)C: 0

## C8H5N3O3S (±3 kJ/mol)

- COC(=O)c1nc(OCC#CC#N)ns1: 205
- CC(=O)c1c(O)nc2nsnc2c1C=O: 0
- O=C(O)c1ccc(Oc2nnsn2)cc1: 21

## C8H10N2 (±1.9 kJ/mol)

- c1nncc2c1CCCC2: 96
- c1cc2c(cn1)NCCC2: 22
- c1cnc2c(n1)CCCC2: 13
- c1ncc2c(n1)CCCC2: 0
- c1cc2c(cn1)CCCN2: 11
- c1cc(NC2CC2)ccn1: 122

## C11H12O2 (±1 kJ/mol)

- Cc1ccc(/C=C\CC(=O)O)cc1: 6
- Cc1ccc(/C=C/CC(=O)O)cc1: 0

## C9H15NO3 (±1 kJ/mol)

- CC(=O)NCOC(=O)/C=C/C(C)C: 0
- CC(=O)NCOC(=O)/C=C\C(C)C: 8

## C12H10N2O (±3 kJ/mol)

- C#Cc1cccc2cc(NC(C)=O)[nH]c12: 135
- N#Cc1ccc(-c2ccc(CO)[nH]2)cc1: 91
- CC(=O)c1ccnc(-c2ccccc2)n1: 47
- O=Cc1nccc(Cc2ccccc2)n1: 99
- C=Cc1ccnc(Oc2ccccc2)n1: 128
- C#Cc1cc2cccc(NC(C)=O)c2[nH]1: 142
- C#Cc1cc(-c2ccc(OC)cc2)n[nH]1: 299
- O=Cc1ccnc(Cc2ccccc2)n1: 88
- Cc1ccc(-c2ccnc(C=O)n2)cc1: 81
- COc1ccc(-c2ccc(C#N)[nH]2)cc1: 122
- NC(=O)c1ccc(-c2ccncc2)cc1: 0
- CC#Cc1cc(Oc2ccccc2)[nH]n1: 305